Relaxed molecules: calculated positions (Å); atoms in the order of the SMILES, hydrogens last

{"atoms": ["C", "O", "C", "C", "C", "C", "C", "C", "C", "C", "C", "C", "C", "C", "Cl", "C", "C", "C", "H", "H", "H", "H", "H", "H", "H", "H", "H", "H", "H", "H", "H", "H", "H"],
 "positions": [[-3.439, 2.784, -0.291], [-2.313, 3.332, 0.364], [-2.233, 2.921, 1.711], [-1.905, 1.456, 1.872], [-2.55, 0.681, 2.833], [-2.219, -0.661, 2.982], [-1.251, -1.232, 2.168], [-0.594, -0.474, 1.192], [0.419, -1.125, 0.359], [1.198, -0.518, -0.551], [2.214, -1.155, -1.388], [2.962, -0.355, -2.257], [3.945, -0.894, -3.078], [4.186, -2.258, -3.033], [5.407, -2.945, -4.048], [3.458, -3.083, -2.183], [2.481, -2.53, -1.37], [-0.937, 0.876, 1.061], [-3.398, 1.693, -0.316], [-3.435, 3.169, -1.307], [-4.365, 3.091, 0.208], [-3.171, 3.145, 2.234], [-1.446, 3.53, 2.155], [-3.316, 1.126, 3.455], [-2.721, -1.263, 3.726], [-0.999, -2.279, 2.282], [0.528, -2.19, 0.526], [1.095, 0.55, -0.702], [2.772, 0.709, -2.289], [4.518, -0.265, -3.744], [3.658, -4.143, -2.165], [1.921, -3.186, -0.716], [-0.468, 1.493, 0.306]]}

Bonds of each atom but hydrogen, with their lengths:
C1: O2 1.413, H19 1.092, H20 1.087, H21 1.096
O2: C1 1.413, C3 1.411
C3: O2 1.411, C4 1.510, H22 1.097, H23 1.090
C4: C3 1.510, C5 1.393, C18 1.390
C5: C4 1.393, C6 1.390, H24 1.082
C6: C5 1.390, C7 1.388, H25 1.081
C7: C6 1.388, C8 1.400, H26 1.083
C8: C7 1.400, C9 1.464, C18 1.399
C9: C8 1.464, C10 1.343, H27 1.084
C10: C9 1.343, C11 1.462, H28 1.084
C11: C10 1.462, C12 1.398, C17 1.401
C12: C11 1.398, C13 1.390, H29 1.081
C13: C12 1.390, C14 1.386, H30 1.081
C14: C13 1.386, Cl15 1.730, C16 1.390
Cl15: C14 1.730
C16: C14 1.390, C17 1.386, H31 1.079
C17: C11 1.401, C16 1.386, H32 1.082
C18: C4 1.390, C8 1.399, H33 1.082

Double bond: C9=C10
Aromatic bonds: C4:C5, C4:C18, C5:C6, C6:C7, C7:C8, C8:C18, C11:C12, C11:C17, C12:C13, C13:C14, C14:C16, C16:C17

SMILES: COCc1cccc(/C=C/c2ccc(Cl)cc2)c1

{"atoms": ["F", "C", "F", "C", "C", "C", "C", "C", "C", "C", "C", "C", "H", "H", "H", "H", "H", "H", "H", "H", "H", "H", "H", "H", "H", "H"],
 "positions": [[0.991, 1.514, -3.866], [1.288, 1.261, -2.56], [2.622, 0.98, -2.518], [0.984, 2.445, -1.72], [-0.414, 2.598, -1.189], [0.697, 2.248, -0.247], [0.8, 0.906, 0.377], [-0.221, 0.072, 0.583], [-0.102, -1.275, 1.197], [-0.691, -2.493, 0.437], [-1.13, -3.075, 1.798], [-1.042, -1.646, 2.373], [0.748, 0.364, -2.26], [1.524, 3.334, -2.014], [-1.119, 1.819, -1.443], [-0.83, 3.592, -1.151], [1.064, 3.058, 0.37], [1.796, 0.602, 0.687], [-1.223, 0.375, 0.288], [0.934, -1.477, 1.472], [-0.017, -3.074, -0.189], [-1.556, -2.188, -0.153], [-2.086, -3.588, 1.848], [-0.357, -3.717, 2.218], [-1.994, -1.124, 2.276], [-0.663, -1.512, 3.385]]}

Bonds of each atom but hydrogen, with their lengths:
F1: C2 1.363
C2: F1 1.363, F3 1.364, C4 1.483, H13 1.089
F3: C2 1.364
C4: C2 1.483, C5 1.503, C6 1.514, H14 1.081
C5: C4 1.503, C6 1.498, H15 1.081, H16 1.078
C6: C4 1.514, C5 1.498, C7 1.484, H17 1.082
C7: C6 1.484, C8 1.334, H18 1.087
C8: C7 1.334, C9 1.485, H19 1.088
C9: C8 1.485, C10 1.552, C12 1.551, H20 1.091
C10: C9 1.552, C11 1.544, H21 1.088, H22 1.091
C11: C10 1.544, C12 1.543, H23 1.086, H24 1.089
C12: C9 1.551, C11 1.543, H25 1.090, H26 1.089

Double bond: C7=C8

SMILES: FC(F)[C@H]1C[C@H]1/C=C/C1CCC1

{"atoms": ["C", "C", "C", "C", "C", "C", "S", "C", "C", "H", "H", "H", "H", "H", "H", "H", "H", "H", "H"],
 "positions": [[-2.377, -0.361, -1.42], [-0.96, 0.071, -1.792], [-0.036, 0.054, -0.605], [0.122, 1.18, 0.201], [0.938, 1.156, 1.325], [1.619, -0.009, 1.669], [2.682, -0.12, 3.072], [1.47, -1.144, 0.872], [0.652, -1.105, -0.249], [-2.798, 0.308, -0.67], [-3.031, -0.353, -2.291], [-2.375, -1.367, -1.002], [-0.568, -0.592, -2.564], [-0.984, 1.075, -2.218], [-0.397, 2.095, -0.056], [1.047, 2.048, 1.929], [2.452, 1.111, 3.533], [1.995, -2.054, 1.127], [0.549, -1.993, -0.86]]}

Bonds of each atom but hydrogen, with their lengths:
C1: C2 1.527, H10 1.090, H11 1.089, H12 1.089
C2: C1 1.527, C3 1.504, H13 1.091, H14 1.091
C3: C2 1.504, C4 1.394, C9 1.394
C4: C3 1.394, C5 1.389, H15 1.083
C5: C4 1.389, C6 1.393, H16 1.083
C6: C5 1.393, S7 1.764, C8 1.395
S7: C6 1.764, H17 1.334
C8: C6 1.395, C9 1.388, H18 1.081
C9: C3 1.394, C8 1.388, H19 1.083

Aromatic bonds: C3:C4, C3:C9, C4:C5, C5:C6, C6:C8, C8:C9

SMILES: CCc1ccc(S)cc1

{"atoms": ["C", "C", "C", "C", "C", "C", "C", "C", "C", "C", "H", "H", "H", "H", "H", "H", "H", "H", "H", "H", "H", "H", "H", "H"],
 "positions": [[-0.997, 4.259, -1.563], [-1.262, 3.161, -0.858], [-1.2, 1.765, -1.407], [-0.168, 0.94, -0.694], [-0.447, -0.148, 0.028], [0.558, -0.922, 0.784], [1.457, -0.284, 1.554], [0.528, -2.394, 0.683], [-0.255, -3.012, -0.212], [1.412, -3.186, 1.603], [-0.726, 4.2, -2.609], [-1.048, 5.242, -1.117], [-1.528, 3.25, 0.19], [-0.969, 1.814, -2.473], [-2.175, 1.283, -1.301], [0.861, 1.275, -0.772], [-1.474, -0.5, 0.073], [2.215, -0.816, 2.107], [1.437, 0.793, 1.642], [-0.879, -2.463, -0.901], [-0.271, -4.091, -0.279], [1.264, -4.252, 1.448], [1.201, -2.953, 2.647], [2.464, -2.961, 1.427]]}

Bonds of each atom but hydrogen, with their lengths:
C1: C2 1.331, H11 1.082, H12 1.081
C2: C1 1.331, C3 1.501, H13 1.085
C3: C2 1.501, C4 1.501, H14 1.092, H15 1.093
C4: C3 1.501, C5 1.335, H16 1.085
C5: C4 1.335, C6 1.477, H17 1.087
C6: C5 1.477, C7 1.345, C8 1.476
C7: C6 1.345, H18 1.079, H19 1.081
C8: C6 1.476, C9 1.340, C10 1.502
C9: C8 1.340, H20 1.080, H21 1.081
C10: C8 1.502, H22 1.087, H23 1.090, H24 1.090

Double bonds: C1=C2, C4=C5, C6=C7, C8=C9

SMILES: C=CC/C=C/C(=C)C(=C)C

{"atoms": ["C", "S", "O", "C", "O", "C", "O", "C", "C", "C", "C", "C", "N", "O", "O", "C", "C", "H", "H", "H", "H", "H", "H", "H", "H", "H", "H", "H"],
 "positions": [[0.804, -3.567, 1.93], [-0.385, -2.237, 2.137], [-1.374, -2.359, 1.034], [0.763, -0.824, 1.729], [1.676, -0.714, 2.763], [1.458, -1.052, 0.402], [2.651, -1.277, 0.421], [0.64, -1.028, -0.862], [-0.054, 0.298, -1.052], [-1.411, 0.441, -0.759], [-2.038, 1.67, -0.917], [-1.288, 2.745, -1.365], [-1.946, 4.047, -1.536], [-1.258, 4.982, -1.921], [-3.139, 4.115, -1.284], [0.062, 2.636, -1.664], [0.674, 1.401, -1.504], [1.095, -3.647, 0.885], [1.664, -3.375, 2.569], [0.299, -4.475, 2.247], [0.092, 0.036, 1.686], [2.533, -0.937, 2.368], [-0.111, -1.817, -0.775], [1.314, -1.245, -1.689], [-1.967, -0.413, -0.396], [-3.086, 1.803, -0.7], [0.604, 3.5, -2.013], [1.726, 1.293, -1.733]]}

Bonds of each atom but hydrogen, with their lengths:
C1: S2 1.796, H18 1.088, H19 1.088, H20 1.086
S2: C1 1.796, O3 1.486, C4 1.866
O3: S2 1.486
C4: S2 1.866, O5 1.384, C6 1.515, H21 1.092
O5: C4 1.384, H22 0.970
C6: C4 1.515, O7 1.214, C8 1.506
O7: C6 1.214
C8: C6 1.506, C9 1.509, H23 1.093, H24 1.089
C9: C8 1.509, C10 1.396, C17 1.397
C10: C9 1.396, C11 1.389, H25 1.082
C11: C10 1.389, C12 1.385, H26 1.078
C12: C11 1.385, N13 1.469, C16 1.387
N13: C12 1.469, O14 1.223, O15 1.221
O14: N13 1.223
O15: N13 1.221
C16: C12 1.387, C17 1.388, H27 1.078
C17: C9 1.397, C16 1.388, H28 1.082

Double bonds: S2=O3, C6=O7, N13=O14
Aromatic bonds: C9:C10, C9:C17, C10:C11, C11:C12, C12:C16, C16:C17

SMILES: C[S@](=O)[C@@H](O)C(=O)Cc1ccc([N+](=O)[O-])cc1

{"atoms": ["C", "O", "C", "C", "C", "O", "C", "C", "Cl", "H", "H", "H", "H", "H", "H", "H", "H", "H", "H", "H"],
 "positions": [[1.029, -2.131, -0.819], [1.154, -2.526, 0.528], [1.002, -1.432, 1.419], [-0.413, -0.946, 1.478], [-0.812, 0.27, 1.112], [0.061, 1.238, 0.705], [-0.524, 2.251, -0.094], [-0.673, 1.761, -1.52], [-1.407, 3.044, -2.513], [1.783, -1.381, -1.078], [0.038, -1.716, -1.028], [1.181, -3.017, -1.429], [1.315, -1.806, 2.392], [1.669, -0.615, 1.13], [-1.17, -1.633, 1.829], [-1.852, 0.577, 1.156], [0.145, 3.106, -0.056], [-1.496, 2.547, 0.308], [-1.322, 0.891, -1.572], [0.295, 1.519, -1.949]]}

Bonds of each atom but hydrogen, with their lengths:
C1: O2 1.409, H10 1.095, H11 1.095, H12 1.086
O2: C1 1.409, C3 1.419
C3: O2 1.419, C4 1.497, H13 1.088, H14 1.094
C4: C3 1.497, C5 1.331, H15 1.081
C5: C4 1.331, O6 1.366, H16 1.085
O6: C5 1.366, C7 1.417
C7: O6 1.417, C8 1.515, H17 1.086, H18 1.093
C8: C7 1.515, Cl9 1.781, H19 1.087, H20 1.086
Cl9: C8 1.781

Double bond: C4=C5

SMILES: COC/C=C\OCCCl